# Reaction enthalpies from bond strengths (computed, gas phase, 298.15 K, bond dissociation enthalpies in kcal/mol, ±0.5 kcal/mol)

CCCC=CCC(N)=O + C -> CCC=CCCC + NC=O; broken C-C in CCCC=CCC(N)=O 73.2, C-H in C 104.7; formed C-C in CCC=CCCC 74.9, C-H in NC=O 93.8; ΔH 177.9 - 168.7 = 9.2 kcal/mol